Bond lengths and angles of c1ccc2c(c1)CCNCNC2 (computed, gas phase, atoms numbered as in the SMILES, hydrogens last)

bond: length (Å)
- C1:C2: 1.391
- C2:C3: 1.388
- C3:C4: 1.395
- C4:C5: 1.401
- C5:C6: 1.398
- C5-C7: 1.506
- C7-C8: 1.540
- C8-N9: 1.450
- N9-C10: 1.454
- C10-N11: 1.456
- N11-C12: 1.462
- C6:C1: 1.388
- C12-C4: 1.503
- C1-H13: 1.081
- C2-H14: 1.081
- C3-H15: 1.082
- C6-H16: 1.083
- C7-H17: 1.092
- C7-H18: 1.092
- C8-H19: 1.092
- C8-H20: 1.091
- N9-H21: 1.009
- C10-H22: 1.091
- C10-H23: 1.091
- N11-H24: 1.011
- C12-H25: 1.090
- C12-H26: 1.095

angle: value (degrees)
- C2-C1-C6: 119.7
- C1-C2-C3: 119.4
- C2-C3-C4: 121.2
- C3-C4-C5: 119.6
- C3-C4-C12: 118.9
- C5-C4-C12: 121.5
- C4-C5-C6: 118.6
- C4-C5-C7: 122.3
- C6-C5-C7: 119.0
- C5-C6-C1: 121.5
- C5-C7-C8: 114.1
- C7-C8-N9: 118.8
- C8-N9-C10: 119.1
- N9-C10-N11: 118.7